Vibrations (calculated, gas phase, harmonic):

**COCSCCC#N, C5H9NOS**

Vibrational wavenumbers, cm⁻¹: 24, 66, 112, 142, 180, 206, 249, 299, 364, 397, 474, 563, 673, 731, 796, 913, 931, 951, 1010, 1053, 1128, 1187, 1202, 1220, 1237, 1314, 1325, 1349, 1376, 1462, 1470, 1474, 1483, 1498, 1520, 2298, 3014, 3020, 3057, 3064, 3090, 3112, 3114, 3129, 3157
Zero-point energy: 86.4 kcal/mol
Entropy at 298.15 K (vibrations below 60 cm^-1 counted as 60): 405.8 J/(mol K)
Rotational constants (GHz): 2.078, 1.372, 1.048

**COCSCCCO, C5H12O2S**

Vibrational wavenumbers, cm⁻¹: 22, 47, 82, 120, 181, 200, 210, 228, 334, 380, 402, 476, 534, 689, 733, 785, 881, 927, 953, 982, 1029, 1076, 1109, 1134, 1174, 1182, 1192, 1219, 1287, 1315, 1320, 1345, 1384, 1402, 1421, 1466, 1481, 1482, 1496, 1497, 1514, 1520, 3010, 3024, 3032, 3039, 3059, 3075, 3087, 3108, 3116, 3119, 3152, 3813
Zero-point energy: 108.4 kcal/mol
Entropy at 298.15 K (vibrations below 60 cm^-1 counted as 60): 421.9 J/(mol K)
Rotational constants (GHz): 2.670, 0.959, 0.817

**COCSCN(C)C, C5H13NOS**

Vibrational wavenumbers, cm⁻¹: 47, 62, 86, 144, 178, 215, 248, 260, 299, 366, 392, 395, 457, 477, 716, 771, 863, 903, 945, 1002, 1055, 1070, 1124, 1136, 1172, 1184, 1203, 1218, 1291, 1309, 1319, 1334, 1352, 1440, 1460, 1467, 1482, 1487, 1494, 1498, 1505, 1510, 1519, 1520, 2941, 2946, 2961, 3007, 3025, 3076, 3079, 3086, 3098, 3127, 3134, 3136, 3148
Zero-point energy: 115.4 kcal/mol
Entropy at 298.15 K (vibrations below 60 cm^-1 counted as 60): 421.7 J/(mol K)
Rotational constants (GHz): 3.139, 0.912, 0.799

**COCSCOC(C)=O, C5H10O3S**

Vibrational wavenumbers, cm⁻¹: 33, 36, 50, 73, 103, 129, 196, 212, 314, 331, 395, 461, 482, 607, 656, 714, 759, 831, 920, 952, 994, 1027, 1060, 1072, 1141, 1183, 1222, 1259, 1303, 1316, 1341, 1366, 1410, 1456, 1469, 1480, 1483, 1487, 1497, 1517, 1806, 3010, 3014, 3067, 3080, 3095, 3118, 3141, 3150, 3168, 3183
Zero-point energy: 96.0 kcal/mol
Entropy at 298.15 K (vibrations below 60 cm^-1 counted as 60): 444.6 J/(mol K)
Rotational constants (GHz): 2.116, 0.895, 0.730

**COc1ccc(CSCCN)cc1, C10H15NOS**

Vibrational wavenumbers, cm⁻¹: 26, 37, 51, 85, 104, 151, 171, 226, 239, 260, 282, 339, 347, 369, 422, 446, 471, 522, 556, 644, 666, 702, 749, 768, 816, 824, 844, 848, 878, 891, 923, 949, 979, 1026, 1031, 1083, 1101, 1124, 1152, 1178, 1183, 1195, 1214, 1230, 1240, 1269, 1290, 1314, 1338, 1356, 1386, 1394, 1452, 1457, 1475, 1480, 1501, 1506, 1518, 1554, 1631, 1664, 1669, 3021, 3039, 3044, 3056, 3082, 3089, 3099, 3106, 3159, 3170, 3182, 3206, 3218, 3487, 3571
Zero-point energy: 148.9 kcal/mol
Entropy at 298.15 K (vibrations below 60 cm^-1 counted as 60): 490.5 J/(mol K)
Rotational constants (GHz): 1.488, 0.324, 0.293

**COc1ccc(CSC[SiH3])cc1, C9H14OSSi**

Vibrational wavenumbers, cm⁻¹: 25, 30, 48, 84, 109, 132, 138, 172, 236, 248, 282, 345, 374, 422, 446, 520, 528, 557, 562, 645, 691, 739, 750, 763, 806, 823, 834, 845, 850, 901, 941, 948, 963, 968, 978, 1031, 1082, 1096, 1122, 1147, 1183, 1183, 1195, 1214, 1231, 1268, 1289, 1337, 1356, 1440, 1452, 1470, 1480, 1507, 1518, 1554, 1630, 1664, 2251, 2262, 2266, 3021, 3024, 3050, 3083, 3089, 3105, 3160, 3172, 3178, 3206, 3220
Zero-point energy: 129.0 kcal/mol
Entropy at 298.15 K (vibrations below 60 cm^-1 counted as 60): 492.7 J/(mol K)
Rotational constants (GHz): 1.311, 0.315, 0.285